Heats of reaction (computed, gas phase, 298.15 K, from a machine-learned potential, ±0.03 eV)

reaction: type | heat of reaction (eV) | ΔG (eV)
C#CCC(O)(CN)OC + methane, C -> ethylacetylene, C#CCC + COC(O)CN: exchange of groups with methane | 0.188 | 0.079
C#CCC(O)(Cl)OC + hydrogen, [H][H] -> C=CCC(O)(Cl)OC: hydrogenation of the C#C bond to C=C | -1.746 | -1.352
C#CCCC(O)(S)OC + methane, C -> acetylene, C#C + CCCC(O)(S)OC: exchange of groups with methane | 0.336 | 0.348
C=C(C)C(C)(O)OC + bromine, BrBr -> COC(C)(O)C(C)(Br)CBr: addition of bromine to the C=C bond | -1.173 | -0.637
C=C(C)CC(O)OC + hydrogen chloride, Cl -> COC(O)CC(C)(C)Cl: addition of hydrogen chloride to the C=C bond | -0.655 | -0.182
C=CC(O)(CN)OC + hydrogen chloride, Cl -> COC(O)(CN)C(C)Cl: addition of hydrogen chloride to the C=C bond | -0.646 | -0.158
C=CCC(O)(OC)OC + hydrogen bromide, Br -> COC(O)(CCCBr)OC: addition of hydrogen bromide to the C=C bond | -0.727 | -0.279
CC#CCC(N)(O)OC + chlorine, ClCl -> CC#CC(Cl)C(N)(O)OC + hydrogen chloride, Cl: chlorination of a saturated carbon | -1.141 | -1.110